Relaxed molecules, computed positions (bohr). Atoms in the order of the SMILES, hydrogens last

O=CN(CC1CCC1)C[C@@H]1CO1

atom x y z
O1 -1.405 3.832 6.007
C2 -0.700 3.935 3.821
N3 -0.736 1.989 2.156
C4 0.087 2.324 -0.442
C5 2.506 0.942 -1.105
C6 2.477 -1.949 -1.568
C7 4.335 -1.528 -3.776
C8 3.474 1.258 -3.842
C9 -1.707 -0.443 2.973
C10 -4.253 -1.006 1.865
C11 -5.007 -3.603 1.319
O12 -4.266 -1.943 -0.681
H13 0.055 5.678 2.977
H14 0.366 4.347 -0.734
H15 -1.418 1.718 -1.717
H16 3.987 1.439 0.243
H17 0.625 -2.551 -2.241
H18 3.077 -3.181 -0.033
H19 6.290 -1.686 -3.151
H20 4.079 -2.651 -5.477
H21 1.889 1.509 -5.137
H22 4.879 2.714 -4.206
H23 -0.392 -1.934 2.440
H24 -1.848 -0.363 5.026
H25 -5.717 0.377 2.244
H26 -6.987 -4.106 1.335
H27 -3.688 -5.119 1.704

COCSC(=O)CC(C)=O

atom x y z
C1 3.984 0.445 3.147
O2 3.735 -2.005 4.203
C3 2.570 -3.718 2.592
S4 -0.805 -3.160 2.160
C5 -0.789 -1.608 -0.800
O6 1.083 -1.232 -2.052
C7 -3.391 -0.712 -1.604
C8 -3.486 2.166 -1.387
C9 -2.262 3.632 -3.489
O10 -4.485 3.151 0.412
H11 2.134 1.310 2.845
H12 4.996 0.371 1.352
H13 5.039 1.558 4.506
H14 3.390 -3.711 0.697
H15 2.727 -5.572 3.455
H16 -3.656 -1.290 -3.562
H17 -4.853 -1.508 -0.402
H18 -0.386 2.877 -3.870
H19 -3.377 3.389 -5.207
H20 -2.174 5.620 -2.998